Calculated isomers (isolated molecules, 298.15 K)

C11H13NOS (±0.2 kcal/mol):

isomer: ΔH relative to the lowest isomer listed (kcal/mol)
C[S@@](=O)/C=C/[C@@H]1C[C@H]1c1ccncc1: 0.0
C[S@@](=O)/C=C/[C@@H]1C[C@@H]1c1ccncc1: 1.3
C[S@@](=O)/C=C/[C@H]1C[C@@H]1c1ccncc1: 1.5
C[S@@](=O)/C=C/[C@H]1C[C@H]1c1ccncc1: 1.8

C12H13NO4 (±0.7 kcal/mol):

COC(=O)[C@@H]1COC(=O)[C@H]1c1ccc(N)cc1: 0.0
CC(=O)O[C@@H](O)/C=C/C(=O)c1ccc(N)cc1: 11.2
COC(=O)[C@@H](O)[C@H](O)Cc1ccc(C#N)cc1: 13.3
CC(=O)OCOCOCc1ccc(C#N)cc1: 27.0
C=C[C@@H](O)CC(=O)Cc1ccc([N+](=O)[O-])cc1: 89.3
O=C(Cc1ccc([N+](=O)[O-])cc1)[C@@H](O)C1CC1: 96.0

C9H16N2O2 (±0.2 kcal/mol):

CC(=O)N[C@H]1CC[C@H](C(N)=O)CC1: 0.0
CC(=O)N[C@H]1CC[C@@H](C(N)=O)CC1: 0.0